A relaxed molecule, computed positions (bohr). Atoms in the order of the SMILES, hydrogens last

## CP(C)/C=C/C=C\S(C)(=O)=O

Bonds of each atom but hydrogen, with their lengths:
C1: P2 3.460, H12 2.061, H13 2.056, H14 2.058
P2: C1 3.460, C3 3.476, C4 3.410
C3: P2 3.476, H15 2.058, H16 2.059, H17 2.059
C4: P2 3.410, C5 2.543, H18 2.057
C5: C4 2.543, C6 2.740, H19 2.040
C6: C5 2.740, C7 2.541, H20 2.052
C7: C6 2.541, S8 3.317, H21 2.043
S8: C7 3.317, C9 3.342, O10 2.711, O11 2.707
C9: S8 3.342, H22 2.051, H23 2.058, H24 2.054
O10: S8 2.711
O11: S8 2.707

Double bonds: C4=C5, C6=C7, S8=O10, S8=O11

24
CP(C)/C=C/C=C\S(C)(=O)=O
C -2.149 1.402 4.601
P -4.348 2.381 2.116
C -4.097 5.837 2.391
C -2.438 1.938 -0.674
C -0.412 0.415 -0.883
C 0.872 0.096 -3.282
C 2.878 -1.370 -3.814
S 4.488 -3.319 -1.667
C 2.840 -6.218 -1.882
O 4.169 -2.394 0.861
O 6.973 -3.700 -2.672
H -0.287 2.255 4.373
H -1.956 -0.645 4.614
H -2.937 1.968 6.416
H -5.053 6.435 4.113
H -5.053 6.724 0.798
H -2.138 6.468 2.447
H -3.106 2.916 -2.356
H 0.331 -0.584 0.733
H 0.108 1.185 -4.844
H 3.674 -1.447 -5.694
H 2.921 -6.894 -3.817
H 3.816 -7.518 -0.620
H 0.902 -5.928 -1.268